**Enthalpies of homolysis, calculated (gas phase, 298.15 K, ±0.6 kcal/mol)**

**C[Si](C)(C)CNC(=O)CF**

bond: radicals formed, enthalpy of homolysis (kcal/mol)
C-F: [CH2]C(=O)NC[Si](C)(C)C + [F], 108.9
N-H: C[Si](C)(C)C[N]C(=O)CF + [H], 103.9
C-H: [CH2][Si](C)(C)CNC(=O)CF + [H], 101.1
C-N: C[Si](C)(C)C[NH] + O=[C]CF, 97.0
C-N: [CH2][Si](C)(C)C + [NH]C(=O)CF, 96.2
C-H: C[Si](C)(C)CNC(=O)[CH]F + [H], 95.7
C-Si: [CH3] + C[Si](C)CNC(=O)CF, 93.0
C-C: C[Si](C)(C)CN[C]=O + [CH2]F, 89.5
C-H: C[Si](C)(C)[CH]NC(=O)CF + [H], 89.0
C-Si: C[Si](C)C + [CH2]NC(=O)CF, 82.6

**C[Si](C)(C)CNC(=O)COc1ccccc1**

C-H: C[Si](C)(C)CNC(=O)COc1cc[c]cc1 + [H], 113.8
C-H: C[Si](C)(C)CNC(=O)COc1[c]cccc1 + [H], 112.8
C-H: C[Si](C)(C)CNC(=O)COc1c[c]ccc1 + [H], 112.8
N-H: C[Si](C)(C)C[N]C(=O)COc1ccccc1 + [H], 104.3
C-O: C[Si](C)(C)CNC(=O)C[O] + [c]1ccccc1, 102.6
C-H: [CH2][Si](C)(C)CNC(=O)COc1ccccc1 + [H], 101.0
C-N: C[Si](C)(C)C[NH] + O=[C]COc1ccccc1, 98.3
C-N: [CH2][Si](C)(C)C + [NH]C(=O)COc1ccccc1, 97.3
C-H: C[Si](C)(C)CNC(=O)[CH]Oc1ccccc1 + [H], 92.9
C-Si: [CH3] + C[Si](C)CNC(=O)COc1ccccc1, 92.8
C-H: C[Si](C)(C)[CH]NC(=O)COc1ccccc1 + [H], 90.0
C-C: C[Si](C)(C)CN[C]=O + [CH2]Oc1ccccc1, 88.0
C-Si: C[Si](C)C + [CH2]NC(=O)COc1ccccc1, 84.2
C-O: [CH2]C(=O)NC[Si](C)(C)C + [O]c1ccccc1, 65.7

**Cc1ccc(CC(=O)NCC2CO2)cc1**

C-H: Cc1c[c]c(CC(=O)NCC2CO2)cc1 + [H], 112.7
C-H: Cc1[c]cc(CC(=O)NCC2CO2)cc1 + [H], 112.5
N-H: Cc1ccc(CC(=O)[N]CC2CO2)cc1 + [H], 109.8
C-H: Cc1ccc(CC(=O)NCC2[CH]O2)cc1 + [H], 104.1
C-C: [CH3] + O=C(Cc1cc[c]cc1)NCC1CO1, 103.4
C-H: Cc1ccc(CC(=O)NC[C]2CO2)cc1 + [H], 103.3
C-C: Cc1cc[c]cc1 + [CH2]C(=O)NCC1CO1, 100.6
C-N: Cc1ccc(C[C]=O)cc1 + [NH]CC1CO1, 99.3
C-N: Cc1ccc(CC([NH])=O)cc1 + [CH2]C1CO1, 95.7
C-H: Cc1ccc(CC(=O)N[CH]C2CO2)cc1 + [H], 90.5
C-C: [CH2]NC(=O)Cc1ccc(C)cc1 + [CH]1CO1, 90.4
C-H: [CH2]c1ccc(CC(=O)NCC2CO2)cc1 + [H], 89.3
C-H: Cc1ccc([CH]C(=O)NCC2CO2)cc1 + [H], 87.9
C-C: [CH2]c1ccc(C)cc1 + O=[C]NCC1CO1, 76.8

**Cc1ccc(CC(=O)NCCO)cc1**

C-H: Cc1[c]cc(CC(=O)NCCO)cc1 + [H], 112.8
C-H: Cc1c[c]c(CC(=O)NCCO)cc1 + [H], 112.7
N-H: Cc1ccc(CC(=O)[N]CCO)cc1 + [H], 108.5
O-H: Cc1ccc(CC(=O)NCC[O])cc1 + [H], 106.2
C-C: [CH3] + O=C(Cc1cc[c]cc1)NCCO, 103.7
C-C: Cc1cc[c]cc1 + [CH2]C(=O)NCCO, 101.0
C-N: Cc1ccc(CC([NH])=O)cc1 + [CH2]CO, 99.7
C-N: Cc1ccc(C[C]=O)cc1 + [NH]CCO, 98.8
C-O: [CH2]CNC(=O)Cc1ccc(C)cc1 + [OH], 97.1
C-H: Cc1ccc(CC(=O)N[CH]CO)cc1 + [H], 93.9
C-H: Cc1ccc(CC(=O)NC[CH]O)cc1 + [H], 92.5
C-H: [CH2]c1ccc(CC(=O)NCCO)cc1 + [H], 89.6
C-H: Cc1ccc([CH]C(=O)NCCO)cc1 + [H], 88.9
C-C: [CH2]NC(=O)Cc1ccc(C)cc1 + [CH2]O, 82.5
C-C: [CH2]c1ccc(C)cc1 + O=[C]NCCO, 77.7

**Cc1ccc(CNC(=O)COC(F)(F)F)cc1**

C-F: Cc1ccc(CNC(=O)CO[C](F)F)cc1 + [F], 128.1
C-H: Cc1[c]cc(CNC(=O)COC(F)(F)F)cc1 + [H], 112.4
C-H: Cc1c[c]c(CNC(=O)COC(F)(F)F)cc1 + [H], 112.4
N-H: Cc1ccc(C[N]C(=O)COC(F)(F)F)cc1 + [H], 110.4
C-C: [CH3] + O=C(COC(F)(F)F)NCc1cc[c]cc1, 103.4
C-O: Cc1ccc(CNC(=O)C[O])cc1 + F[C](F)F, 102.9
C-N: Cc1ccc(C[NH])cc1 + O=[C]COC(F)(F)F, 101.3
C-C: Cc1cc[c]cc1 + [CH2]NC(=O)COC(F)(F)F, 96.8
C-H: Cc1ccc(CNC(=O)[CH]OC(F)(F)F)cc1 + [H], 94.5
C-O: [CH2]C(=O)NCc1ccc(C)cc1 + [O]C(F)(F)F, 94.3
C-H: [CH2]c1ccc(CNC(=O)COC(F)(F)F)cc1 + [H], 89.5
C-C: Cc1ccc(CN[C]=O)cc1 + [CH2]OC(F)(F)F, 87.8
C-N: [CH2]c1ccc(C)cc1 + [NH]C(=O)COC(F)(F)F, 87.5
C-H: Cc1ccc([CH]NC(=O)COC(F)(F)F)cc1 + [H], 82.7

**N#CCC(=O)NCC(F)(F)F**

C-F: N#CCC(=O)NC[C](F)F + [F], 127.6
C-C: [C]#N + [CH2]C(=O)NCC(F)(F)F, 115.7
N-H: N#CCC(=O)[N]CC(F)(F)F + [H], 111.8
C-N: N#CC[C]=O + [NH]CC(F)(F)F, 100.6
C-N: N#CCC([NH])=O + [CH2]C(F)(F)F, 99.6
C-H: N#CCC(=O)N[CH]C(F)(F)F + [H], 95.8
C-C: [CH2]NC(=O)CC#N + F[C](F)F, 92.1
C-H: N#C[CH]C(=O)NCC(F)(F)F + [H], 91.8
C-C: [CH2]C#N + O=[C]NCC(F)(F)F, 80.8

**N#CCC(=O)NCC1CC1**

C-C: [C]#N + [CH2]C(=O)NCC1CC1, 117.1
N-H: N#CCC(=O)[N]CC1CC1 + [H], 109.5
C-H: N#CCC(=O)NCC1[CH]C1 + [H], 109.1
C-H: N#CCC(=O)NC[C]1CC1 + [H], 107.0
C-N: N#CC[C]=O + [NH]CC1CC1, 101.3
C-N: N#CCC([NH])=O + [CH2]C1CC1, 97.4
C-C: [CH2]NC(=O)CC#N + [CH]1CC1, 93.2
C-H: N#CCC(=O)N[CH]C1CC1 + [H], 92.4
C-H: N#C[CH]C(=O)NCC1CC1 + [H], 91.7
C-C: [CH2]C#N + O=[C]NCC1CC1, 80.6

**N#CCC(=O)NCC1CCC1**

C-C: [C]#N + [CH2]C(=O)NCC1CCC1, 116.9
N-H: N#CCC(=O)[N]CC1CCC1 + [H], 109.0
C-N: N#CC[C]=O + [NH]CC1CCC1, 101.3
C-H: N#CCC(=O)NCC1[CH]CC1 + [H], 100.3
C-H: N#CCC(=O)NCC1C[CH]C1 + [H], 100.0
C-N: N#CCC([NH])=O + [CH2]C1CCC1, 99.3
C-H: N#CCC(=O)NC[C]1CCC1 + [H], 99.2
C-H: N#CCC(=O)N[CH]C1CCC1 + [H], 92.8
C-H: N#C[CH]C(=O)NCC1CCC1 + [H], 91.6
C-C: [CH2]NC(=O)CC#N + [CH]1CCC1, 85.0
C-C: [CH2]C#N + O=[C]NCC1CCC1, 80.6